Calculated proton affinities of NC[SiH3] (gas phase, 298.15 K, ±0.4 kcal/mol)

ion formed	atom	proton affinity (kcal/mol)
[NH3+]C[SiH3]	N	215.9